Conformers, computed (gas phase, atoms numbered as in the SMILES, hydrogens last, ±0.1 kcal/mol):

CO[C@@H]1Cc2cccnc2OCN1

conformer	shape	ΔE (kcal/mol)
1	C1-O2-C3-C4 -168°	0.00
2	C1-O2-C3-C4 -68°	2.26
3	C1-O2-C3-C4 -172°	2.62
4	C1-O2-C3-C4 60°	2.65
5	C1-O2-C3-C4 67°	4.60

CO[C@@H]1Cc2cccnc2S1

conformer	shape	ΔE (kcal/mol)
1	C1-O2-C3-C4 -175°	0.00
2	C1-O2-C3-C4 59°	1.11
3	C1-O2-C3-C4 -174°	2.34
4	C1-O2-C3-C4 -83°	3.36
5	C1-O2-C3-C4 57°	4.25

CO[C@@H]1Cc2cnnc(C(=O)C[C@@H]3CCCCNC3)c21

conformer	shape	ΔE (kcal/mol)
1	C1-O2-C3-C4 -173°; N8-C9-C10-O11 166°; C9-C10-C12-C13 -173°; C10-C12-C13-C14 -164°	0.00
2	C1-O2-C3-C4 -172°; N8-C9-C10-O11 163°; C9-C10-C12-C13 -101°; C10-C12-C13-C14 -178°	0.92
3	C1-O2-C3-C4 -165°; N8-C9-C10-O11 168°; C9-C10-C12-C13 -167°; C10-C12-C13-C14 -167°	1.13
4	C1-O2-C3-C4 -81°; N8-C9-C10-O11 161°; C9-C10-C12-C13 -68°; C10-C12-C13-C14 -62°	1.67
5	C1-O2-C3-C4 -82°; N8-C9-C10-O11 158°; C9-C10-C12-C13 -68°; C10-C12-C13-C14 -59°	1.70

CO[C@@H]1Cc2cnnc(C(=O)C[C@H]3CCCCNC3)c21

conformer	shape	ΔE (kcal/mol)
1	C1-O2-C3-C4 179°; N8-C9-C10-O11 166°; C9-C10-C12-C13 -169°; C10-C12-C13-C14 72°	0.00
2	C1-O2-C3-C4 -171°; N8-C9-C10-O11 171°; C9-C10-C12-C13 -171°; C10-C12-C13-C14 73°	0.01
3	C1-O2-C3-C4 -173°; N8-C9-C10-O11 167°; C9-C10-C12-C13 173°; C10-C12-C13-C14 169°	0.05
4	C1-O2-C3-C4 177°; N8-C9-C10-O11 163°; C9-C10-C12-C13 -160°; C10-C12-C13-C14 57°	1.13
5	C1-O2-C3-C4 -83°; N8-C9-C10-O11 169°; C9-C10-C12-C13 173°; C10-C12-C13-C14 163°	2.54

CO[C@@H]1Cc2n[nH]nc2N[C@H]1[Si](C)(C)CP(C)C

conformer	shape	ΔE (kcal/mol)
1	C1-O2-C3-C4 -69°; N10-C11-Si12-C13 84°; C11-Si12-C15-P16 -49°; Si12-C15-P16-C17 180°	0.00
2	C1-O2-C3-C4 -69°; N10-C11-Si12-C13 81°; C11-Si12-C15-P16 -171°; Si12-C15-P16-C17 -172°	0.73
3	C1-O2-C3-C4 -69°; N10-C11-Si12-C13 -38°; C11-Si12-C15-P16 -79°; Si12-C15-P16-C17 84°	0.99
4	C1-O2-C3-C4 -67°; N10-C11-Si12-C13 -160°; C11-Si12-C15-P16 -73°; Si12-C15-P16-C17 -177°	1.12
5	C1-O2-C3-C4 -68°; N10-C11-Si12-C13 -36°; C11-Si12-C15-P16 173°; Si12-C15-P16-C17 -90°	1.20

CO[C@@H]1Cc2nnncc2N(B(O)O)[C@@](C)(Sc2nnsn2)[C@@H]1Br

conformer	shape	ΔE (kcal/mol)
1	C1-O2-C3-C4 -172°; C10-N11-B12-O13 -6°; N11-B12-O13-H32 178°; N11-B12-O14-H33 175°; N11-C15-S17-C18 -72°	0.00
2	C1-O2-C3-C4 -75°; C10-N11-B12-O13 -10°; N11-B12-O13-H32 0°; N11-B12-O14-H33 177°; N11-C15-S17-C18 -53°	0.09
3	C1-O2-C3-C4 -107°; C10-N11-B12-O13 169°; N11-B12-O13-H32 179°; N11-B12-O14-H33 -3°; N11-C15-S17-C18 55°	0.96
4	C1-O2-C3-C4 -107°; C10-N11-B12-O13 -7°; N11-B12-O13-H32 -178°; N11-B12-O14-H33 -178°; N11-C15-S17-C18 55°	1.84
5	C1-O2-C3-C4 -69°; C10-N11-B12-O13 146°; N11-B12-O13-H32 161°; N11-B12-O14-H33 174°; N11-C15-S17-C18 -45°	1.92